# Heats of reaction, calculated (isolated molecules, 298.15 K, ±2 kJ/mol)

reaction	type	reaction enthalpy (kJ/mol)	Gibbs energy of reaction (kJ/mol)
CCCC=O + methanol, CO → O=CCCCO + methane, C	reverse of the exchange of groups with methane	-26.3	-17.7
O=C(O)CCCO + water, O → O=CCCCO + hydrogen peroxide, OO	reverse of the oxidation of the C(=O)-H group with hydrogen peroxide	373.1	364.9
O=P(O)(O)CCCCO → O=CCCCP(=O)(O)O + hydrogen, [H][H]	reverse of the hydrogenation of the C=O bond	74.3	34.9
O=P(O)(O)CCCC(O)O → O=CCCCP(=O)(O)O + water, O	reverse of the hydration of the carbonyl group	29.7	-21.5
O=NOCCCC(O)Cl + hydrogen chloride, Cl → O=NOCCCCO + chlorine, ClCl	reverse of the chlorination of a saturated carbon	143.7	139.4
CCCCON=O + methanol, CO → O=NOCCCCO + methane, C	reverse of the exchange of groups with methane	-24.3	-15.7